## Calculated reaction enthalpies from bond strengths (gas phase, 298.15 K, bond dissociation enthalpies in kcal/mol, machine-learned potential, ±0.5 kcal/mol)

CC(=O)CCCCc1ccccc1 + hydrogen ([H][H]) -> acetaldehyde (CC=O) + CCCCc1ccccc1
Broken: C-C in CC(=O)CCCCc1ccccc1 84.1, H-H in hydrogen ([H][H]) 104.1
Formed: C-H in acetaldehyde (CC=O) 89.1, C-H in CCCCc1ccccc1 101.2
ΔH = 188.2 - 190.3 = -2.1 kcal/mol

CC(=O)CCCCl + ammonia (N) -> NCCl + 2-butanone (CCC(C)=O)
Broken: C-C in CC(=O)CCCCl 89.7, N-H in ammonia (N) 107.2
Formed: C-N in NCCl 89.0, C-H in 2-butanone (CCC(C)=O) 101.7
ΔH = 196.9 - 190.7 = 6.2 kcal/mol